Calculated bonds broken and formed (gas phase, 298.15 K, bond dissociation enthalpies in kJ/mol, from a machine-learned potential, ±2 kJ/mol)

CC(=O)c1ncccc1C(C)C + [H][H] -> CC(C)c1cccnc1 + CC=O; broken C-C in CC(=O)c1ncccc1C(C)C 376.8, H-H in [H][H] 435.4; formed C-H in CC(C)c1cccnc1 444.7, C-H in CC=O 372.9; ΔH 812.2 - 817.6 = -5.4 kJ/mol

C=CC(CCN)=NC + ClCl -> C=CC(CCN)=NCCl + Cl; broken C-H in C=CC(CCN)=NC 346.4, Cl-Cl in ClCl 242.0; formed C-Cl in C=CC(CCN)=NCCl 276.8, H-Cl in Cl 431.1; ΔH 588.4 - 707.9 = -119.5 kJ/mol

NC(=O)c1ccc2c(c1)CCO2 + [H][H] -> c1ccc2c(c1)CCO2 + NC=O; broken C-C in NC(=O)c1ccc2c(c1)CCO2 427.9, H-H in [H][H] 435.4; formed C-H in c1ccc2c(c1)CCO2 474.6, C-H in NC=O 392.6; ΔH 863.3 - 867.2 = -3.9 kJ/mol

O=C(c1ccccc1)C1CCCCCN1 + N -> NC(=O)C1CCCCCN1 + c1ccccc1; broken C-C in O=C(c1ccccc1)C1CCCCCN1 401.5, N-H in N 448.6; formed C-N in NC(=O)C1CCCCCN1 416.6, C-H in c1ccccc1 471.0; ΔH 850.1 - 887.6 = -37.5 kJ/mol